Conformers of COC(CC(C)(C)C)(OC)C(F)F, computed (isolated molecules, atoms numbered as in the SMILES, hydrogens last, ±0.4 kJ/mol)

| conformer | shape | relative energy (kJ/mol) |
| --- | --- | --- |
| 1 | C1-O2-C3-C4 -179°; O2-C3-C4-C5 -66°; C3-C4-C5-C6 166°; O2-C3-O9-C10 -63°; O2-C3-C11-F12 45° | 0.00 |
| 2 | C1-O2-C3-C4 176°; O2-C3-C4-C5 -3°; C3-C4-C5-C6 -179°; O2-C3-O9-C10 -56°; O2-C3-C11-F12 174° | 1.78 |
| 3 | C1-O2-C3-C4 -61°; O2-C3-C4-C5 -63°; C3-C4-C5-C6 -81°; O2-C3-O9-C10 52°; O2-C3-C11-F12 -178° | 1.85 |
| 4 | C1-O2-C3-C4 -173°; O2-C3-C4-C5 -67°; C3-C4-C5-C6 50°; O2-C3-O9-C10 -62°; O2-C3-C11-F12 170° | 4.33 |
| 5 | C1-O2-C3-C4 -70°; O2-C3-C4-C5 132°; C3-C4-C5-C6 60°; O2-C3-O9-C10 55°; O2-C3-C11-F12 -177° | 5.26 |